Computed conformers (isolated molecules, atoms numbered as in the SMILES, hydrogens last, from a machine-learned potential, ±0.4 kJ/mol)

**C#CC[C@H](C=C)OC#N**

| conformer | shape | ΔE (kJ/mol) |
| --- | --- | --- |
| 1 | C2-C3-C4-C5 -67°; C3-C4-C5-C6 133°; C3-C4-O7-C8 -173° | 0.00 |
| 2 | C2-C3-C4-C5 -68°; C3-C4-C5-C6 117°; C3-C4-O7-C8 -68° | 2.47 |
| 3 | C2-C3-C4-C5 -65°; C3-C4-C5-C6 -131°; C3-C4-O7-C8 56° | 3.49 |
| 4 | C2-C3-C4-C5 -73°; C3-C4-C5-C6 7°; C3-C4-O7-C8 -69° | 5.00 |
| 5 | C2-C3-C4-C5 -174°; C3-C4-C5-C6 -128°; C3-C4-O7-C8 52° | 5.56 |

**CC[C@H](Cl)P(C)C**

| conformer | shape | ΔE (kJ/mol) |
| --- | --- | --- |
| 1 | C1-C2-C3-Cl4 -63°; C2-C3-P5-C6 73° | 0.00 |
| 2 | C1-C2-C3-Cl4 -169°; C2-C3-P5-C6 74° | 2.70 |
| 3 | C1-C2-C3-Cl4 -62°; C2-C3-P5-C6 -171° | 4.03 |
| 4 | C1-C2-C3-Cl4 70°; C2-C3-P5-C6 89° | 4.59 |
| 5 | C1-C2-C3-Cl4 -66°; C2-C3-P5-C6 -57° | 10.00 |

**FC(F)(F)[C@]12SCC[C@@H]1NCS2**

| conformer | shape | ΔE (kJ/mol) |
| --- | --- | --- |
| 1 | F1-C2-C5-S6 169° | 0.00 |
| 2 | F1-C2-C5-S6 -63° | 23.60 |